# Tautomeric equilibria (calculated, gas phase, 298.15 K, machine-learned potential, ±0.7 kcal/mol)

tautomer A: tautomer B | ΔH (A to B) (kcal/mol) | ΔG (A to B) (kcal/mol)
CC(=O)Nc1ccc2c(Br)c[nH]c2c1: C=C(O)Nc1ccc2c(Br)c[nH]c2c1 | 25.1 | 25.6
CC(=O)Nc1ccc2c(Br)c[nH]c2c1: CC(O)=Nc1ccc2c(Br)c[nH]c2c1 | 11.3 | 11.8
CC(=O)Nc1ccc2c(C#N)c[nH]c2c1: C=C(O)Nc1ccc2c(C#N)c[nH]c2c1 | 25.5 | 26.2
CC(=O)Nc1ccc2c(C#N)c[nH]c2c1: CC(O)=Nc1ccc2c(C#N)c[nH]c2c1 | 11.0 | 11.3
CC(=O)Nc1ccc2c(C(N)=O)c[nH]c2c1: CC(=O)Nc1ccc2c(c1)N=CC2C(=N)O | 25.1 | 25.3
CC(=O)Nc1ccc2c(C(N)=O)c[nH]c2c1: CC(=O)Nc1ccc2c(c1)N=CC2C(N)=O | 12.9 | 12.8
CC(=O)Nc1ccc2c(C(N)=O)c[nH]c2c1: CC(=O)Nc1ccc2c(C(=N)O)c[nH]c2c1 | 11.1 | 11.4
CC(=O)Nc1ccc2c(C(N)=O)c[nH]c2c1: CC(O)=Nc1ccc2c(c1)N=CC2=C(N)O | 33.0 | 33.5
CC(=O)Nc1ccc2c(C=O)c[nH]c2c1: CC(O)=Nc1ccc2c(C=O)c[nH]c2c1 | 11.0 | 11.5
CC(=O)Nc1ccc2c(C=O)c[nH]c2c1: CC(=O)Nc1ccc2c(c1)N=CC2C=O | 17.8 | 17.3
CC(=O)Nc1ccc2c(C=O)c[nH]c2c1: C=C(O)Nc1ccc2c(c1)N=CC2=CO | 40.8 | 41.4
CC(=O)Nc1ccc2c(C=O)c[nH]c2c1: C=C(O)Nc1ccc2c(C=O)c[nH]c2c1 | 25.3 | 25.8
CC(=O)Nc1ccc2c(CN)c[nH]c2c1: CC(O)=Nc1ccc2c(CN)c[nH]c2c1 | 11.3 | 11.6
CC(=O)Nc1ccc2c(CN)c[nH]c2c1: C=C(O)Nc1ccc2c(CN)c[nH]c2c1 | 25.1 | 25.6
CC(=O)Nc1ccc2c(N(C)C)c[nH]c2c1: C=C(O)Nc1ccc2c(N(C)C)c[nH]c2c1 | 25.0 | 25.4
CC(=O)Nc1ccc2c(N(C)C)c[nH]c2c1: CC(O)=Nc1ccc2c(N(C)C)c[nH]c2c1 | 11.0 | 11.4
CC(=O)Nc1ccc2c(NC(C)=O)c[nH]c2c1: C=C(O)Nc1ccc2c(NC(C)=O)c[nH]c2c1 | 24.9 | 25.3
CC(=O)Nc1ccc2c(NC(C)=O)c[nH]c2c1: C=C(O)Nc1c[nH]c2cc(N=C(C)O)ccc12 | 37.0 | 37.7
CC(=O)Nc1ccc2c(NC(C)=O)c[nH]c2c1: CC(O)=Nc1ccc2c(N=C(C)O)c[nH]c2c1 | 22.1 | 23.0
CC(=O)Nc1ccc2c(NC(C)=O)c[nH]c2c1: C=C(O)Nc1ccc2c(N=C(C)O)c[nH]c2c1 | 36.2 | 37.2
CC(=O)Nc1ccc2c(OC(C)=O)c[nH]c2c1: C=C(O)Nc1ccc2c(OC(C)=O)c[nH]c2c1 | 25.4 | 26.0
CC(=O)Nc1ccc2c(OC(C)=O)c[nH]c2c1: CC(=O)Oc1c[nH]c2cc(N=C(C)O)ccc12 | 11.1 | 11.6
CC(=O)Nc1ccc2c(OC(C)=O)c[nH]c2c1: C=C(O)Oc1c[nH]c2cc(NC(C)=O)ccc12 | 27.6 | 27.8
CC(=O)Nc1ccc2c(OC(C)=O)c[nH]c2c1: C=C(O)Nc1ccc2c(OC(=C)O)c[nH]c2c1 | 52.4 | 53.2